# Calculated conformers (gas phase, atoms numbered as in the SMILES, hydrogens last, from a machine-learned potential, ±0.4 kJ/mol)

## CP(C)c1cc(CN)cn1COc1cnon1

conformer	shape	energy above the lowest (kJ/mol)
1	C1-P2-C4-C5 13°; C5-C6-C7-N8 -69°; C6-C7-N8-H27 60°; C9-N10-C11-O12 99°; N10-C11-O12-C13 -80°	0.00
2	C1-P2-C4-C5 22°; C5-C6-C7-N8 50°; C6-C7-N8-H27 179°; C9-N10-C11-O12 95°; N10-C11-O12-C13 178°	2.49
3	C1-P2-C4-C5 20°; C5-C6-C7-N8 -159°; C6-C7-N8-H27 -176°; C9-N10-C11-O12 97°; N10-C11-O12-C13 178°	2.59
4	C1-P2-C4-C5 -85°; C5-C6-C7-N8 67°; C6-C7-N8-H27 -62°; C9-N10-C11-O12 95°; N10-C11-O12-C13 179°	3.35
5	C1-P2-C4-C5 44°; C5-C6-C7-N8 72°; C6-C7-N8-H27 55°; C9-N10-C11-O12 60°; N10-C11-O12-C13 70°	3.67

## CP(C)c1cc(CO)ccn1

conformer	shape	energy above the lowest (kJ/mol)
1	C1-P2-C4-C5 134°; C5-C6-C7-O8 -153°; C6-C7-O8-H21 65°	0.00
2	C1-P2-C4-C5 129°; C5-C6-C7-O8 180°; C6-C7-O8-H21 180°	1.05
3	C1-P2-C4-C5 -134°; C5-C6-C7-O8 28°; C6-C7-O8-H21 63°	1.14
4	C1-P2-C4-C5 131°; C5-C6-C7-O8 5°; C6-C7-O8-H21 -179°	3.28
5	C1-P2-C4-C5 48°; C5-C6-C7-O8 -3°; C6-C7-O8-H21 -179°	13.75